Calculated geometry (gas phase, Å, at the energy minimum):

C=C[C@@H](CO)S/C=C\c1ccc(Cl)cc1, C12H13ClOS

Rotational constants (GHz): 1.210, 0.182, 0.175

28
C12H13ClOS
H 0.55 -3.04 1.73
C -1.37 0.24 -2.09
S 0.29 -1.52 0.01
C 0.65 1.10 -0.84
H -1.26 -0.94 1.97
C -1.14 2.58 -1.64
H 0.86 -0.14 2.59
H 3.07 -0.76 2.98
H 4.43 -1.65 2.11
C 2.49 -2.18 1.52
H -0.98 -0.77 -2.07
C 1.10 0.02 -0.18
H 2.08 0.07 0.29
Cl -4.61 2.07 -3.53
C -2.59 0.47 -2.70
H -3.16 -0.34 -3.13
C 3.37 -1.49 2.24
H 0.88 -1.53 3.69
C -0.63 1.28 -1.53
H -2.75 3.84 -2.32
H 2.84 -2.90 0.79
C 1.00 -2.05 1.61
H -0.57 3.41 -1.23
C -2.36 2.83 -2.25
H 1.30 1.97 -0.83
C 0.49 -1.16 2.74
O -0.91 -1.19 2.84
C -3.08 1.77 -2.77

CC(C)(C)CC(C)(C)C(F)(F)F, C9H17F3

Rotational constants (GHz): 1.525, 0.568, 0.552

29
C9H17F3
H -1.78 0.93 -0.94
H 1.69 0.95 -2.36
H 1.53 0.76 -0.06
C 0.81 -0.06 0.00
C -1.15 -0.79 1.52
C 0.08 -0.13 -1.36
H -0.77 1.70 2.58
H -0.44 1.98 -1.42
H 0.50 2.25 1.48
H -0.91 -1.83 1.33
H -1.11 1.88 0.86
F 2.18 0.49 2.36
F 1.43 -1.53 2.38
C -0.35 1.58 1.58
H 0.07 -2.30 -1.41
C -0.62 -1.47 -1.58
C 1.06 -0.24 2.44
H -1.48 -1.61 -0.93
H -1.27 0.98 -2.62
H -1.95 -0.49 0.84
H -1.54 -0.71 2.53
C 0.06 0.12 1.34
H 1.41 -0.97 0.07
F 0.56 -0.05 3.67
H 1.93 -0.80 -2.29
C -0.91 1.01 -1.59
H 0.76 -0.12 -3.42
C 1.18 -0.01 -2.42
H -0.97 -1.53 -2.61

CC[C@@H]1C=C1c1ccc(C(F)(F)F)cc1, C12H11F3

Rotational constants (GHz): 1.627, 0.248, 0.238

26
C12H11F3
F -4.32 -0.71 2.70
F -4.36 1.33 2.02
H 2.08 0.17 -3.75
C -1.87 -1.22 1.51
H -0.00 -2.24 1.30
C 2.63 -0.97 0.13
H -0.03 1.84 0.02
H 3.19 1.17 0.31
H 2.32 1.83 -1.93
C 1.53 -0.30 0.25
H 3.18 -1.89 0.24
H 0.96 -0.22 -2.45
C -1.89 1.09 0.79
C -2.55 -0.01 1.33
C -0.54 -1.32 1.16
C 2.74 0.83 -1.80
C 2.68 0.46 -0.33
H -2.42 2.02 0.66
H 2.44 -1.14 -2.64
C 0.13 -0.21 0.62
C 2.02 -0.14 -2.71
C -0.56 0.99 0.44
H -2.39 -2.06 1.94
H 3.79 0.90 -2.10
C -4.00 0.08 1.68
F -4.78 -0.28 0.65